## Electron affinities of radicals (computed, isolated molecules, 298.15 K, ±2 kJ/mol)

radical,anion,electron affinity (kJ/mol)
CC(C)C[N]C(=O)NCN(C)C,CC(C)C[N-]C(=O)NCN(C)C,244
CC(C)CNC(=O)[N]CN(C)C,CC(C)CNC(=O)[N-]CN(C)C,245
CC(C)C[N]C(=O)NCS,CC(C)C[N-]C(=O)NCS,267
CC(C)CNC(=O)[N]CS,CC(C)CNC(=O)[N-]CS,266
CC(C)CNC(=O)NC[S],CC(C)CNC(=O)NC[S-],269
CC(C)C[N]C(=O)NCS(C)(=O)=O,CC(C)C[N-]C(=O)NCS(C)(=O)=O,304
CC(C)CNC(=O)[N]CS(C)(=O)=O,CC(C)CNC(=O)[N-]CS(C)(=O)=O,319
CC(C)CNC(=O)N[CH]S(C)(=O)=O,CC(C)CNC(=O)N[CH-]S(C)(=O)=O,177
[CH2]S(=O)(=O)CNC(=O)NCC(C)C,[CH2-]S(=O)(=O)CNC(=O)NCC(C)C,263